## Calculated conformers of O=C(OCc1ccncc1)OCC1CC1 (isolated molecules, atoms numbered as in the SMILES, hydrogens last, from a machine-learned potential, ±0.1 kcal/mol)

| conformer | shape | relative energy (kcal/mol) |
| --- | --- | --- |
| 1 | O1-C2-O3-C4 -5°; C2-O3-C4-C5 -79°; O3-C4-C5-C6 -67°; O1-C2-O11-C12 -4°; C2-O11-C12-C13 -94° | 0.00 |
| 2 | O1-C2-O3-C4 -5°; C2-O3-C4-C5 -83°; O3-C4-C5-C6 -81°; O1-C2-O11-C12 -1°; C2-O11-C12-C13 -78° | 0.04 |
| 3 | O1-C2-O3-C4 -4°; C2-O3-C4-C5 -82°; O3-C4-C5-C6 -77°; O1-C2-O11-C12 -1°; C2-O11-C12-C13 178° | 0.24 |
| 4 | O1-C2-O3-C4 -3°; C2-O3-C4-C5 -83°; O3-C4-C5-C6 -78°; O1-C2-O11-C12 0°; C2-O11-C12-C13 -179° | 0.28 |
| 5 | O1-C2-O3-C4 0°; C2-O3-C4-C5 -179°; O3-C4-C5-C6 16°; O1-C2-O11-C12 0°; C2-O11-C12-C13 -177° | 0.55 |